**Computed heats of reaction (isolated molecules, 298.15 K, ±0.6 kcal/mol)**

| reaction | ΔH (kcal/mol) |
| --- | --- |
| C=Cc1nc(-c2ccccc2)c[nH]1 + Cl → CC(Cl)c1nc(-c2ccccc2)c[nH]1 | -14.4 |
| C=Cc1nc(-c2ccccc2)c[nH]1 + O[N+](=O)[O-] → C=Cc1nc(-c2ccc([N+](=O)[O-])cc2)c[nH]1 + O | -31.7 |
| C=Cc1nc(C(=O)OC)c[nH]1 + [H][H] → CCc1nc(C(=O)OC)c[nH]1 | -28.2 |
| C=Cc1nc(C(=O)OC)c[nH]1 + ClCl → C=Cc1nc(C(=O)OC)c(Cl)[nH]1 + Cl | -24.6 |
| C=Cc1nc(C(C)(C)C)c[nH]1 + [H][H] → CCc1nc(C(C)(C)C)c[nH]1 | -27.9 |
| C=Cc1nc(C(C)(C)C)c[nH]1 + O → CC(C)(C)c1c[nH]c(CCO)n1 | -10.0 |
| C=Cc1nc(C(C)C)c[nH]1 + Cl → CC(C)c1c[nH]c(C(C)Cl)n1 | -14.4 |
| C=Cc1nc(C(C)C)c[nH]1 + C=CC=C → CC(C)c1c[nH]c(C2CC=CCC2)n1 | -37.6 |
| C=Cc1nc(C(N)=O)c[nH]1 + Cl → NC(=O)c1c[nH]c(CCCl)n1 | -13.5 |
| C=Cc1nc(C(N)=O)c[nH]1 + C → C=Cc1nc(C)c[nH]1 + NC=O | 11.9 |
| C=Cc1nc(C)c[nH]1 + [H][H] → CCc1nc(C)c[nH]1 | -27.8 |
| C=Cc1nc(C)c[nH]1 + Cl → Cc1c[nH]c(CCCl)n1 | -13.4 |